## Computed bond strengths (isolated molecules, 298.15 K, machine-learned potential, ±0.6 kcal/mol)

### NC(=O)c1cccc(C(=O)CF)c1

bond	radicals formed	bond dissociation enthalpy (kcal/mol)
C-N	amino radical ([NH2]) + O=[C]c1cccc(C(=O)CF)c1	98.9
C-C	N[C]=O + O=C(CF)c1c[c]ccc1	100.8
C-C	NC(=O)c1c[c]ccc1 + O=[C]CF	97.9
C-C	NC(=O)c1cccc([C]=O)c1 + [CH2]F	82.1
C-F	[CH2]C(=O)c1cccc(C(N)=O)c1 + fluorine atom ([F])	102.4
N-H	[NH]C(=O)c1cccc(C(=O)CF)c1 + hydrogen atom ([H])	111.0
C-H	NC(=O)c1[c]ccc(C(=O)CF)c1 + hydrogen atom ([H])	111.4
C-H	NC(=O)c1c[c]cc(C(=O)CF)c1 + hydrogen atom ([H])	113.1
C-H	NC(=O)c1cc[c]c(C(=O)CF)c1 + hydrogen atom ([H])	112.0
C-H	NC(=O)c1cccc(C(=O)[CH]F)c1 + hydrogen atom ([H])	90.6
C-H	NC(=O)c1[c]c(C(=O)CF)ccc1 + hydrogen atom ([H])	110.3

### NC(=O)c1cccc(C(=O)CO)c1

bond	radicals formed	bond dissociation enthalpy (kcal/mol)
C-N	amino radical ([NH2]) + O=[C]c1cccc(C(=O)CO)c1	99.0
C-C	N[C]=O + O=C(CO)c1c[c]ccc1	100.7
C-C	NC(=O)c1c[c]ccc1 + O=[C]CO	101.0
C-C	NC(=O)c1cccc([C]=O)c1 + [CH2]O	83.2
C-O	[CH2]C(=O)c1cccc(C(N)=O)c1 + hydroxyl radical ([OH])	90.1
N-H	[NH]C(=O)c1cccc(C(=O)CO)c1 + hydrogen atom ([H])	111.0
C-H	NC(=O)c1[c]ccc(C(=O)CO)c1 + hydrogen atom ([H])	111.3
C-H	NC(=O)c1c[c]cc(C(=O)CO)c1 + hydrogen atom ([H])	113.4
C-H	NC(=O)c1cc[c]c(C(=O)CO)c1 + hydrogen atom ([H])	112.4
C-H	NC(=O)c1cccc(C(=O)[CH]O)c1 + hydrogen atom ([H])	80.4
O-H	NC(=O)c1cccc(C(=O)C[O])c1 + hydrogen atom ([H])	109.0
C-H	NC(=O)c1[c]c(C(=O)CO)ccc1 + hydrogen atom ([H])	110.8

### NC(=O)c1cccc(C(=O)CS)c1

bond	radicals formed	bond dissociation enthalpy (kcal/mol)
C-N	amino radical ([NH2]) + O=[C]c1cccc(C(=O)CS)c1	98.8
C-C	N[C]=O + O=C(CS)c1c[c]ccc1	100.8
C-C	NC(=O)c1c[c]ccc1 + O=[C]CS	98.3
C-C	NC(=O)c1cccc([C]=O)c1 + [CH2]S	77.3
C-S	[CH2]C(=O)c1cccc(C(N)=O)c1 + sulfanyl radical ([SH])	68.0
N-H	[NH]C(=O)c1cccc(C(=O)CS)c1 + hydrogen atom ([H])	110.9
C-H	NC(=O)c1[c]ccc(C(=O)CS)c1 + hydrogen atom ([H])	111.3
C-H	NC(=O)c1c[c]cc(C(=O)CS)c1 + hydrogen atom ([H])	113.2
C-H	NC(=O)c1cc[c]c(C(=O)CS)c1 + hydrogen atom ([H])	111.8
C-H	NC(=O)c1cccc(C(=O)[CH]S)c1 + hydrogen atom ([H])	80.9
S-H	NC(=O)c1cccc(C(=O)C[S])c1 + hydrogen atom ([H])	87.6
C-H	NC(=O)c1[c]c(C(=O)CS)ccc1 + hydrogen atom ([H])	109.6